Calculated heats of reaction (gas phase, 298.15 K, from a machine-learned potential, ±0.03 eV)

| reaction | reaction enthalpy (eV) |
| --- | --- |
| CCC(=O)N(C)CC(=O)OC + ClCl = CCC(=O)N(C)CC(=O)OCCl + Cl | -1.187 |